**Bonds broken and formed (computed, isolated molecules, 298.15 K, bond dissociation enthalpies in kJ/mol, ±2 kJ/mol)**

O=C1NC(O)C1C(F)F + S (hydrogen sulfide) -> FC(F)S + O=C1CC(O)N1: ΔH 34 kJ/mol
  broken: C-C in O=C1NC(O)C1C(F)F 393, S-H in S (hydrogen sulfide) 380
  formed: C-S in FC(F)S 316, C-H in O=C1CC(O)N1 423